**Computed enthalpies of isomers (isolated molecules, 298.15 K)**

C10H16O (±0.2 kcal/mol):

isomer	enthalpy above the lowest of these (kcal/mol)
C=CC/C=C/[C@@H]1C[C@H]1CCO	0.0
C=CC/C=C/[C@@H]1C[C@@H]1CCO	0.5
C=CC/C=C\[C@@H]1C[C@H]1CCO	0.6
C=CC/C=C\[C@@H]1C[C@@H]1CCO	1.8

C4H9ClN2 (±0.17 kcal/mol):

isomer	enthalpy above the lowest of these (kcal/mol)
CN(C)[N@@]1C[C@H]1Cl	0.0
CN(C)[N@@]1C[C@@H]1Cl	0.0

C10H13NO (±0.5 kcal/mol):

isomer	enthalpy above the lowest of these (kcal/mol)
CC(=O)c1ccnc(C(C)C)c1	0.0
CC(C)(C)c1ccnc(C=O)c1	4.6
N[C@@H]1CO[C@@H](c2ccccc2)C1	12.4
N#CC[C@@H]1C=CCC[C@H]1[C@@H]1CO1	42.3

C12H14N2O4 (±0.8 kcal/mol):

isomer	enthalpy above the lowest of these (kcal/mol)
COC(=O)CNC(=O)c1cccc(NC(C)=O)c1	0.0
CC(=O)NCC(=O)OC(=O)Cc1ccc(N)cc1	0.5
CCOc1nnc2ccccc2c1O[C@@H](O)OC	62.6